Molecules in contact (calculated, gas phase, best geometry found, against the relaxed molecules far apart, machine-learned potential, ±0.004 eV)

pair                                                       binding energy (eV)  closest contact
acetaldehyde, CC=O with hydroxylamine, NO                  0.294                O···H 1.90 Å
N#CCCC=O with dimethylamine, CNC                           0.204                H···N 2.55 Å
ethylene oxide, C1CO1 with hydrazine, NN                   0.164                O···H 2.31 Å
CC#C[SiH2]C with uracil, O=c1cc[nH]c(=O)[nH]1              0.349                H···O 2.33 Å
CC#CCCC with acetonitrile, CC#N                            0.167                C···H 2.66 Å
CC(C)CN with methyl formate, COC=O                         0.199                H···O 2.29 Å
guanidinium, NC(N)=[NH2+] with ethylene, C=C               0.352                H···H 2.44 Å
tetrahydrofuran, C1CCOC1 with naphthalene, c1ccc2ccccc2c1  0.220                H···C 2.81 Å
N#CCCBr with water, O                                      0.250                N···H 2.43 Å
N=CCS with pyrrole, c1cc[nH]c1                             0.307                N···H 2.00 Å
F/C=C/P with acetone, CC(C)=O                              0.189                H···O 2.76 Å
O/C(=C/Cl)CBr with chloroform, ClC(Cl)Cl                   0.171                Br···H 2.93 Å